Computed effects of one substituent (gas phase, 298.15 K, ±2 kJ/mol)

Bond dissociation enthalpy

substituent: molecule, product, bond dissociation enthalpy (kJ/mol)
4-aminophenyl: Nc1ccc(CC(N)c2ccccc2)cc1, Nc1ccc(C[CH]c2ccccc2)cc1 + [NH2], 320
bromo: NC(CBr)c1ccccc1, [NH2] + BrC[CH]c1ccccc1, 312
4-methoxyphenyl: COc1ccc(CC(N)c2ccccc2)cc1, COc1ccc(C[CH]c2ccccc2)cc1 + [NH2], 321
nitro: NC(C[N+](=O)[O-])c1ccccc1, [NH2] + O=[N+]([O-])C[CH]c1ccccc1, 317
acetamido: CC(=O)NCC(N)c1ccccc1, CC(=O)NC[CH]c1ccccc1 + [NH2], 332
H: CC(N)c1ccccc1, C[CH]c1ccccc1 + [NH2], 311
formyl: NC(CC=O)c1ccccc1, [NH2] + O=CC[CH]c1ccccc1, 319

ethynyl: C#CCCC(C)S(C)(=O)=O, C#CC[CH]C(C)S(C)(=O)=O + [H], 411
acetyl: CC(=O)CCC(C)S(C)(=O)=O, CC(=O)C[CH]C(C)S(C)(=O)=O + [H], 406
formyl: CC(CCC=O)S(C)(=O)=O, CC([CH]CC=O)S(C)(=O)=O + [H], 407
benzyl: CC(CCCc1ccccc1)S(C)(=O)=O, CC([CH]CCc1ccccc1)S(C)(=O)=O + [H], 398
methyl: CCCC(C)S(C)(=O)=O, CC[CH]C(C)S(C)(=O)=O + [H], 410
methoxycarbonyl: COC(=O)CCC(C)S(C)(=O)=O, COC(=O)C[CH]C(C)S(C)(=O)=O + [H], 406
fluoro: CC(CCF)S(C)(=O)=O, CC([CH]CF)S(C)(=O)=O + [H], 412
methoxy: COCCC(C)S(C)(=O)=O, COC[CH]C(C)S(C)(=O)=O + [H], 413

Deprotonation enthalpy

substituent: molecule, product, deprotonation enthalpy (kJ/mol)
cyano: CC(=O)OCOCC#N, CC(=O)OCO[CH-]C#N, 1538
formyl: CC(=O)OCOCC=O, CC(=O)OCO[CH-]C=O, 1493
carboxy: CC(=O)OCOCC(=O)O, CC(=O)OCO[CH-]C(=O)O, 1526
methoxycarbonyl: COC(=O)COCOC(C)=O, COC(=O)[CH-]OCOC(C)=O, 1523
acetyl: CC(=O)COCOC(C)=O, CC(=O)[CH-]OCOC(C)=O, 1506
methylsulfonyl: CC(=O)OCOCS(C)(=O)=O, CC(=O)OCO[CH-]S(C)(=O)=O, 1515
nitro: CC(=O)OCOC[N+](=O)[O-], CC(=O)OCO[CH-][N+](=O)[O-], 1471
carbamoyl: CC(=O)OCOCC(N)=O, CC(=O)OCO[CH-]C(N)=O, 1554